# Calculated reaction thermochemistry (gas phase, 298.15 K, ±0.7 kcal/mol)

reaction	type	heat of reaction (kcal/mol)	Gibbs energy of reaction (kcal/mol)
ethanol, CCO + Cn1nnnc1[N+](=O)[O-] → O=[N+]([O-])c1nnnn1CCO + methane, C	reverse of the exchange of groups with methane	-5.0	-2.5
O=CCn1nnnc1[N+](=O)[O-] + hydrogen, [H][H] → O=[N+]([O-])c1nnnn1CCO	reverse of the loss of hydrogen from the alcohol	-20.9	-12.5
O=[N+]([O-])c1nnnn1CC(O)Cl + hydrogen chloride, Cl → O=[N+]([O-])c1nnnn1CCO + chlorine, ClCl	reverse of the chlorination of a saturated carbon	31.5	30.8
C=Cn1nnnc1[N+](=O)[O-] + water, O → O=[N+]([O-])c1nnnn1CCO	reverse of the loss of water	-11.5	-0.2
CCn1nnnc1[N+](=O)[O-] + methanol, CO → O=[N+]([O-])c1nnnn1CCO + methane, C	reverse of the exchange of groups with methane	-5.6	-3.5
Nc1nnnn1CCO + 2 water, O → O=[N+]([O-])c1nnnn1CCO + 3 hydrogen, [H][H]	reverse of the reduction of the nitro group with hydrogen	127.3	123.8
O=[N+]([O-])c1nnnn1C(Cl)CO + hydrogen chloride, Cl → O=[N+]([O-])c1nnnn1CCO + chlorine, ClCl	reverse of the chlorination of a saturated carbon	24.1	22.9
CC(C)(C)CC(O)Cc1ccc([N+](=O)[O-])cc1 + water, O → CC(C)(C)CC(O)Cc1ccccc1 + nitric acid, O[N+](=O)[O-]	reverse of the nitration of the aromatic ring with nitric acid	30.4	28.8
CC(C)(C)C(Cl)C(O)Cc1ccccc1 + hydrogen chloride, Cl → CC(C)(C)CC(O)Cc1ccccc1 + chlorine, ClCl	reverse of the chlorination of a saturated carbon	31.3	30.1
CC(C)(C)CC(O)Cc1ccccc1Cl + hydrogen chloride, Cl → CC(C)(C)CC(O)Cc1ccccc1 + chlorine, ClCl	reverse of the chlorination of the aromatic ring	29.9	29.0
ethane, CC + CC(C)CC(O)Cc1ccccc1 → CC(C)(C)CC(O)Cc1ccccc1 + methane, C	reverse of the exchange of groups with methane	-3.6	-2.0
CC(C)(C)CC(=O)Cc1ccccc1 + hydrogen, [H][H] → CC(C)(C)CC(O)Cc1ccccc1	reverse of the loss of hydrogen from the alcohol	-14.1	-5.4
CC(C)(C)CCO + ethylbenzene, CCc1ccccc1 → CC(C)(C)CC(O)Cc1ccccc1 + methane, C	reverse of the exchange of groups with methane	-8.1	-4.5
CC(C)(C)CC=Cc1ccccc1 + water, O → CC(C)(C)CC(O)Cc1ccccc1	reverse of the loss of water	-7.6	4.2
CC(C)(C)C=CCc1ccccc1 + water, O → CC(C)(C)CC(O)Cc1ccccc1	reverse of the loss of water	-10.3	1.3
peroxyacetyl nitrate, CC(=O)OO[N+](=O)[O-] + acetamide, CC(N)=O → NC(=O)CC(=O)OO[N+](=O)[O-] + methane, C	reverse of the exchange of groups with methane	-1.0	3.2
NC(=O)C(Cl)C(=O)OO[N+](=O)[O-] + hydrogen chloride, Cl → NC(=O)CC(=O)OO[N+](=O)[O-] + chlorine, ClCl	reverse of the chlorination of a saturated carbon	21.0	20.5
ammonia, N + O=C(O)CC(=O)OO[N+](=O)[O-] → NC(=O)CC(=O)OO[N+](=O)[O-] + water, O	reverse of the hydrolysis of the C(=O)-N bond	-4.1	-4.0
CCC(=O)OO[N+](=O)[O-] + formamide, NC=O → NC(=O)CC(=O)OO[N+](=O)[O-] + methane, C	reverse of the exchange of groups with methane	-6.6	-3.7